# Interaction energies, calculated (isolated molecules, molecules kept rigid in the shapes that they have in contact, zero with the same shapes far apart, ±0.1 kcal/mol)

## NC[C@@H](Br)CO and Cc1ccccc1, N···C

| distance (Å) | interaction energy (kcal/mol) |
| --- | --- |
| 3.06 | -3.2 |
| 3.26 | -6.1 |
| 3.46 | -6.7 |
| 3.66 | -6.3 |
| 3.86 | -5.6 |
| 4.16 | -4.3 |
| 4.46 | -3.2 |
| 4.96 | -2.0 |
| 5.46 | -1.3 |
| 6.46 | -0.6 |
| 7.46 | -0.3 |
| 9.46 | -0.1 |

## C[P@@H]C(C)C and C#C, P···H

| distance (Å) | interaction energy (kcal/mol) |
| --- | --- |
| 2.48 | -1.6 |
| 2.68 | -2.6 |
| 2.88 | -2.8 |
| 3.08 | -2.7 |
| 3.28 | -2.4 |
| 3.58 | -1.9 |
| 3.88 | -1.4 |
| 4.38 | -0.9 |
| 4.88 | -0.6 |
| 5.88 | -0.2 |
| 6.88 | -0.1 |
| 8.88 | 0.0 |

## N#C/C=C/CCl and S, C···S

| distance (Å) | interaction energy (kcal/mol) |
| --- | --- |
| 3.43 | -2.1 |
| 3.63 | -3.3 |
| 3.83 | -3.6 |
| 4.03 | -3.4 |
| 4.23 | -3.0 |
| 4.53 | -2.4 |
| 4.83 | -1.9 |
| 5.33 | -1.2 |
| 5.83 | -0.8 |
| 6.83 | -0.4 |
| 7.83 | -0.2 |
| 9.83 | -0.1 |

## NO and NN, H···N

| distance (Å) | interaction energy (kcal/mol) |
| --- | --- |
| 1.49 | -2.3 |
| 1.69 | -8.5 |
| 1.89 | -9.9 |
| 2.09 | -9.2 |
| 2.29 | -7.8 |
| 2.59 | -5.6 |
| 2.89 | -3.9 |
| 3.39 | -2.1 |
| 3.89 | -1.2 |
| 4.89 | -0.4 |
| 5.89 | -0.2 |
| 7.89 | 0.0 |